**Computed conformers of C=C[C@H](COC)N/C=C\CCl (gas phase, atoms numbered as in the SMILES, hydrogens last, ±0.4 kJ/mol)**

conformer: shape | ΔE (kJ/mol)
1: C1-C2-C3-C4 -113°; C2-C3-C4-O5 -178°; C3-C4-O5-C6 176°; C2-C3-N7-C8 -62°; C3-N7-C8-C9 -164° | 0.00
2: C1-C2-C3-C4 -113°; C2-C3-C4-O5 -169°; C3-C4-O5-C6 -69°; C2-C3-N7-C8 -68°; C3-N7-C8-C9 -156°; hydrogen bond N7-H···O5 2.23 Å | 0.59
3: C1-C2-C3-C4 -120°; C2-C3-C4-O5 -64°; C3-C4-O5-C6 -177°; C2-C3-N7-C8 -64°; C3-N7-C8-C9 164° | 1.91
4: C1-C2-C3-C4 -121°; C2-C3-C4-O5 -65°; C3-C4-O5-C6 -177°; C2-C3-N7-C8 -66°; C3-N7-C8-C9 152° | 4.40
5: C1-C2-C3-C4 -113°; C2-C3-C4-O5 -171°; C3-C4-O5-C6 -72°; C2-C3-N7-C8 -66°; C3-N7-C8-C9 -151° | 6.12